Calculated conformers (isolated molecules, atoms numbered as in the SMILES, hydrogens last, ±0.4 kJ/mol):

**CP(C)[C@@H]1CCC[C@@H](C[C@@H]2CCC[C@H]2B(O)O)C1**

| conformer | shape | ΔE (kJ/mol) |
| --- | --- | --- |
| 1 | C1-P2-C4-C5 79°; C7-C8-C9-C10 -61°; C8-C9-C10-C11 -60°; C13-C14-B15-O16 -171°; C14-B15-O16-H43 -177°; P2 on C4 equatorial; C9 on C8 axial | 0.00 |
| 2 | C1-P2-C4-C5 -74°; C7-C8-C9-C10 171°; C8-C9-C10-C11 169°; C13-C14-B15-O16 170°; C14-B15-O16-H43 -2°; P2 on C4 equatorial; C9 on C8 axial | 7.72 |
| 3 | C1-P2-C4-C5 -176°; C7-C8-C9-C10 -57°; C8-C9-C10-C11 -58°; C13-C14-B15-O16 8°; C14-B15-O16-H43 177°; P2 on C4 equatorial; C9 on C8 axial | 11.07 |
| 4 | C1-P2-C4-C5 -174°; C7-C8-C9-C10 -66°; C8-C9-C10-C11 -59°; C13-C14-B15-O16 -146°; C14-B15-O16-H43 2° | 20.92 |

**CP(C)[C@@H]1CCC[C@@H](C[C@H]2CCC[C@H]2B(O)O)C1**

| conformer | shape | ΔE (kJ/mol) |
| --- | --- | --- |
| 1 | C1-P2-C4-C5 -176°; C7-C8-C9-C10 -180°; C8-C9-C10-C11 60°; C13-C14-B15-O16 32°; C14-B15-O16-H43 -1°; P2 on C4 equatorial; C9 on C8 axial | 0.00 |
| 2 | C1-P2-C4-C5 -69°; C7-C8-C9-C10 -90°; C8-C9-C10-C11 66°; C13-C14-B15-O16 -155°; C14-B15-O16-H43 0°; P2 on C4 equatorial; C9 on C8 axial | 9.96 |
| 3 | C1-P2-C4-C5 48°; C7-C8-C9-C10 -62°; C8-C9-C10-C11 -179°; C13-C14-B15-O16 36°; C14-B15-O16-H43 180°; P2 on C4 equatorial; C9 on C8 axial | 10.38 |
| 4 | C1-P2-C4-C5 -42°; C7-C8-C9-C10 -58°; C8-C9-C10-C11 179°; C13-C14-B15-O16 29°; C14-B15-O16-H43 -1° | 15.69 |

**CO[C@@H]1C(=O)NC(=O)[C@@H]1c1ccc(C#N)cc1**

| conformer | shape | ΔE (kJ/mol) |
| --- | --- | --- |
| 1 | C1-O2-C3-C4 -77°; C7-C9-C10-C11 -39° | 0.00 |
| 2 | C1-O2-C3-C4 -79°; C7-C9-C10-C11 98° | 2.72 |
| 3 | C1-O2-C3-C4 -169°; C7-C9-C10-C11 101° | 4.55 |
| 4 | C1-O2-C3-C4 -149°; C7-C9-C10-C11 -46° | 4.73 |

**CO[C@@H]1C(=O)NC(=O)[C@H]1c1ccc(C#N)cc1**

| conformer | shape | ΔE (kJ/mol) |
| --- | --- | --- |
| 1 | C1-O2-C3-C4 -80°; C7-C9-C10-C11 23° | 0.00 |
| 2 | C1-O2-C3-C4 -167°; C7-C9-C10-C11 61° | 8.69 |
| 3 | C1-O2-C3-C4 52°; C7-C9-C10-C11 -175° | 9.75 |